Bond dissociation enthalpies, computed (isolated molecules, 298.15 K, ±2 kJ/mol)

Cc1ccc2c(C3CC3)c[nH]c2c1:

| bond | radicals formed | bond dissociation enthalpy (kJ/mol) |
| --- | --- | --- |
| C-C | Cc1ccc2[c]c[nH]c2c1 + [CH]1CC1 | 498.9 |
| C-H | Cc1ccc2c(C3CC3)[c][nH]c2c1 + hydrogen atom, [H] | 498.5 |
| C-H | Cc1[c]c2[nH]cc(C3CC3)c2cc1 + hydrogen atom, [H] | 474.2 |
| C-H | Cc1[c]cc2c(C3CC3)c[nH]c2c1 + hydrogen atom, [H] | 472.0 |
| C-H | Cc1c[c]c2c(C3CC3)c[nH]c2c1 + hydrogen atom, [H] | 470.0 |
| C-H | Cc1ccc2c(C3[CH]C3)c[nH]c2c1 + hydrogen atom, [H] | 454.9 |
| C-C | methyl radical, [CH3] + [c]1ccc2c(C3CC3)c[nH]c2c1 | 431.2 |
| C-H | Cc1ccc2c([C]3CC3)c[nH]c2c1 + hydrogen atom, [H] | 406.4 |
| C-H | [CH2]c1ccc2c(C3CC3)c[nH]c2c1 + hydrogen atom, [H] | 370.6 |
| N-H | Cc1ccc2c(c1)[N]C=C2C1CC1 + hydrogen atom, [H] | 365.8 |

OCn1cccn1:

| bond | radicals formed | bond dissociation enthalpy (kJ/mol) |
| --- | --- | --- |
| C-H | OCn1c[c]cn1 + hydrogen atom, [H] | 504.4 |
| C-H | OCn1[c]ccn1 + hydrogen atom, [H] | 501.4 |
| C-H | OCn1cc[c]n1 + hydrogen atom, [H] | 491.1 |
| O-H | [O]Cn1cccn1 + hydrogen atom, [H] | 448.2 |
| C-N | [CH2]O + C1=C[N]N=C1 | 402.3 |
| C-H | O[CH]n1cccn1 + hydrogen atom, [H] | 384.1 |
| C-O | hydroxyl radical, [OH] + [CH2]n1cccn1 | 382.1 |

C[Si](C)(C)OC=CC(F)(F)F:

| bond | radicals formed | bond dissociation enthalpy (kJ/mol) |
| --- | --- | --- |
| C-F | C[Si](C)(C)OC=C[C](F)F + fluorine atom, [F] | 494.1 |
| C-H | C[Si](C)(C)OC=[C]C(F)(F)F + hydrogen atom, [H] | 481.6 |
| C-O | C[Si](C)(C)[O] + [CH]=CC(F)(F)F | 475.1 |
| C-C | [CH]=CO[Si](C)(C)C + F[C](F)F | 467.1 |
| C-H | C[Si](C)(C)O[C]=CC(F)(F)F + hydrogen atom, [H] | 446.9 |
| O-Si | C[Si](C)C + [O]C=CC(F)(F)F | 438.8 |
| C-H | [CH2][Si](C)(C)OC=CC(F)(F)F + hydrogen atom, [H] | 424.4 |
| C-Si | methyl radical, [CH3] + C[Si](C)OC=CC(F)(F)F | 396.7 |

CC(=O)Oc1cccc(CCN)c1:

| bond | radicals formed | bond dissociation enthalpy (kJ/mol) |
| --- | --- | --- |
| C-H | CC(=O)Oc1[c]ccc(CCN)c1 + hydrogen atom, [H] | 479.2 |
| C-H | CC(=O)Oc1[c]c(CCN)ccc1 + hydrogen atom, [H] | 472.4 |
| C-H | CC(=O)Oc1c[c]cc(CCN)c1 + hydrogen atom, [H] | 472.1 |
| C-H | CC(=O)Oc1cc[c]c(CCN)c1 + hydrogen atom, [H] | 472.1 |
| C-C | CC(=O)Oc1c[c]ccc1 + [CH2]CN | 437.7 |
| N-H | CC(=O)Oc1cccc(CC[NH])c1 + hydrogen atom, [H] | 421.5 |
| C-O | CC([O])=O + NCCc1c[c]ccc1 | 419.6 |
| C-H | [CH2]C(=O)Oc1cccc(CCN)c1 + hydrogen atom, [H] | 412.0 |
| C-C | methyl radical, [CH3] + NCCc1cccc(O[C]=O)c1 | 390.4 |
| C-H | CC(=O)Oc1cccc(C[CH]N)c1 + hydrogen atom, [H] | 382.8 |
| C-H | CC(=O)Oc1cccc([CH]CN)c1 + hydrogen atom, [H] | 375.8 |
| C-N | [CH2]Cc1cccc(OC(C)=O)c1 + amino radical, [NH2] | 364.5 |
| C-O | acetyl radical, C[C]=O + NCCc1cccc([O])c1 | 320.3 |
| C-C | [CH2]c1cccc(OC(C)=O)c1 + [CH2]N | 299.5 |

COCCC(=S)OCC(C)=O:

| bond | radicals formed | bond dissociation enthalpy (kJ/mol) |
| --- | --- | --- |
| C-H | [CH2]C(=O)COC(=S)CCOC + hydrogen atom, [H] | 405.9 |
| C-H | [CH2]OCCC(=S)OCC(C)=O + hydrogen atom, [H] | 404.1 |
| C-H | CO[CH]CC(=S)OCC(C)=O + hydrogen atom, [H] | 401.1 |
| C-O | COCC[C]=S + CC(=O)C[O] | 396.5 |
| C-C | [CH2]COC + CC(=O)CO[C]=S | 382.6 |
| C-H | COCCC(=S)O[CH]C(C)=O + hydrogen atom, [H] | 376.5 |
| C-H | COC[CH]C(=S)OCC(C)=O + hydrogen atom, [H] | 372.1 |
| C-O | methoxy radical, C[O] + [CH2]CC(=S)OCC(C)=O | 362.3 |
| C-C | COCCC(=S)OC[C]=O + methyl radical, [CH3] | 358.5 |
| C-O | methyl radical, [CH3] + CC(=O)COC(=S)CC[O] | 349.0 |
| C-C | [CH2]OC(=S)CCOC + acetyl radical, C[C]=O | 340.7 |
| C-C | [CH2]OC + [CH2]C(=S)OCC(C)=O | 318.6 |
| C-O | COCCC([O])=S + [CH2]C(C)=O | 238.7 |

c1coc(-c2cncs2)c1:

| bond | radicals formed | bond dissociation enthalpy (kJ/mol) |
| --- | --- | --- |
| C-C | [c]1ccco1 + [c]1cncs1 | 553.6 |
| C-H | [c]1ccc(-c2cncs2)o1 + hydrogen atom, [H] | 503.3 |
| C-H | [c]1coc(-c2cncs2)c1 + hydrogen atom, [H] | 503.1 |
| C-H | [c]1ccoc1-c1cncs1 + hydrogen atom, [H] | 503.0 |
| C-H | [c]1ncsc1-c1ccco1 + hydrogen atom, [H] | 480.0 |
| C-H | [c]1ncc(-c2ccco2)s1 + hydrogen atom, [H] | 466.5 |

O=Cn1cnnc1NO:

| bond | radicals formed | bond dissociation enthalpy (kJ/mol) |
| --- | --- | --- |
| C-H | O=Cn1[c]nnc1NO + hydrogen atom, [H] | 492.2 |
| C-H | O=[C]n1cnnc1NO + hydrogen atom, [H] | 402.2 |
| C-N | O=Cn1[c]nnc1 + [NH]O | 385.2 |
| N-H | O=Cn1cnnc1[N]O + hydrogen atom, [H] | 321.9 |
| O-H | [O]Nc1nncn1C=O + hydrogen atom, [H] | 315.8 |
| C-N | formyl radical, [CH]=O + ONC1=NN=C[N]1 | 305.7 |
| N-O | [NH]c1nncn1C=O + hydroxyl radical, [OH] | 193.7 |